Conformers (calculated, isolated molecules, atoms numbered as in the SMILES, hydrogens last, from a machine-learned potential, ±0.4 kJ/mol)

CCCNC(=O)c1cccc(S(C)(=O)=O)c1

conformer  shape                                                                                        ΔE (kJ/mol)
1          C1-C2-C3-N4 62°; C2-C3-N4-C5 78°; C3-N4-C5-O6 3°; N4-C5-C7-C8 157°; C10-C11-S12-C13 87°      0.00
2          C1-C2-C3-N4 -63°; C2-C3-N4-C5 99°; C3-N4-C5-O6 2°; N4-C5-C7-C8 154°; C10-C11-S12-C13 87°     0.35
3          C1-C2-C3-N4 179°; C2-C3-N4-C5 -80°; C3-N4-C5-O6 -2°; N4-C5-C7-C8 -167°; C10-C11-S12-C13 84°  2.10
4          C1-C2-C3-N4 -178°; C2-C3-N4-C5 -168°; C3-N4-C5-O6 4°; N4-C5-C7-C8 158°; C10-C11-S12-C13 86°  2.22

CCCNC(=O)c1cccc(S)c1

conformer  shape                                                                                        ΔE (kJ/mol)
1          C1-C2-C3-N4 -178°; C2-C3-N4-C5 79°; C3-N4-C5-O6 5°; N4-C5-C7-C8 -22°; C10-C11-S12-H25 -177°  0.00
2          C1-C2-C3-N4 63°; C2-C3-N4-C5 85°; C3-N4-C5-O6 0°; N4-C5-C7-C8 24°; C10-C11-S12-H25 178°      0.63
3          C1-C2-C3-N4 -62°; C2-C3-N4-C5 99°; C3-N4-C5-O6 3°; N4-C5-C7-C8 -25°; C10-C11-S12-H25 -178°   0.65
4          C1-C2-C3-N4 -178°; C2-C3-N4-C5 85°; C3-N4-C5-O6 1°; N4-C5-C7-C8 25°; C10-C11-S12-H25 177°    0.77
5          C1-C2-C3-N4 -178°; C2-C3-N4-C5 81°; C3-N4-C5-O6 4°; N4-C5-C7-C8 158°; C10-C11-S12-H25 10°    1.54

CCCNC(=O)c1cccc(SC)c1

conformer  shape                                                                                      ΔE (kJ/mol)
1          C1-C2-C3-N4 62°; C2-C3-N4-C5 78°; C3-N4-C5-O6 4°; N4-C5-C7-C8 -24°; C10-C11-S12-C13 -178°  0.00
2          C1-C2-C3-N4 63°; C2-C3-N4-C5 85°; C3-N4-C5-O6 2°; N4-C5-C7-C8 27°; C10-C11-S12-C13 178°    0.40
3          C1-C2-C3-N4 -178°; C2-C3-N4-C5 81°; C3-N4-C5-O6 0°; N4-C5-C7-C8 22°; C10-C11-S12-C13 177°  0.42
4          C1-C2-C3-N4 -62°; C2-C3-N4-C5 105°; C3-N4-C5-O6 2°; N4-C5-C7-C8 27°; C10-C11-S12-C13 178°  0.73
5          C1-C2-C3-N4 -178°; C2-C3-N4-C5 80°; C3-N4-C5-O6 4°; N4-C5-C7-C8 158°; C10-C11-S12-C13 52°  5.55